Calculated effects of one substituent (isolated molecules, 298.15 K, ±0.02 eV):

Bond dissociation enthalpy

substituent      molecule        product                  bond dissociation enthalpy (eV)
H                CCCC#N          C[CH]CC#N + [H]          4.345
trifluoromethyl  N#CCCCC(F)(F)F  N#CC[CH]CC(F)(F)F + [H]  4.366
mercapto         N#CCCCS         N#CC[CH]CS + [H]         4.307
tert-butyl       CC(C)(C)CCCC#N  CC(C)(C)C[CH]CC#N + [H]  4.333
carboxy          N#CCCCC(=O)O    N#CC[CH]CC(=O)O + [H]    4.387
2-hydroxyethyl   N#CCCCCCO       N#CC[CH]CCCO + [H]       4.337
carbamoyl        N#CCCCC(N)=O    N#CC[CH]CC(N)=O + [H]    4.391
methoxy          COCCCC#N        COC[CH]CC#N + [H]        4.418
ethyl            CCCCCC#N        CCC[CH]CC#N + [H]        4.348
methoxymethyl    COCCCCC#N       COCC[CH]CC#N + [H]       4.331
methoxycarbonyl  COC(=O)CCCC#N   COC(=O)C[CH]CC#N + [H]   4.384
formyl           N#CCCCC=O       N#CC[CH]CC=O + [H]       4.369

Reduction of the peroxide with hydrogen with [H][H]

substituent      molecule          product              reaction enthalpy (eV)
methylsulfonyl   COOCS(C)(=O)=O    CO + CS(=O)(=O)CO    -3.066
benzyl           COOCCc1ccccc1     CO + OCCc1ccccc1     -2.957
trimethylsilyl   COOC[Si](C)(C)C   CO + C[Si](C)(C)CO   -2.838
ethynyl          C#CCOOC           C#CCO + CO           -2.931
aminomethyl      COOCCN            CO + NCCO            -2.984
4-fluorophenyl   COOCc1ccc(F)cc1   CO + OCc1ccc(F)cc1   -2.855
hydroxy          COOCO             CO + OCO             -2.956
trifluoromethyl  COOCC(F)(F)F      CO + OCC(F)(F)F      -3.005
methoxycarbonyl  COOCC(=O)OC       CO + COC(=O)CO       -3.030
isopropyl        COOCC(C)C         CC(C)CO + CO         -2.907
4-methoxyphenyl  COOCc1ccc(OC)cc1  CO + COc1ccc(CO)cc1  -2.878
dihydroxyboryl   COOCB(O)O         CO + OCB(O)O         -2.934